## Calculated geometry (isolated molecules, Å, at the energy minimum)

24
C10H10N2OS
C 1.810 0.467 -0.143
N 0.154 -0.814 -0.963
S 2.439 -1.300 -2.284
H -4.544 -1.774 0.099
C 4.012 -0.477 -2.011
H -0.390 -1.443 -1.532
C -2.707 -0.977 -0.116
O -2.431 -1.630 -1.116
H 2.777 0.910 0.009
H -3.023 0.921 1.914
H 4.371 -0.664 -1.003
C -2.013 0.837 1.535
H -4.088 -0.739 1.394
C 0.280 1.628 1.619
C -0.408 -0.067 0.033
H 4.707 -0.905 -2.728
H 3.918 0.591 -2.190
C -1.725 -0.055 0.503
C 0.605 0.756 0.578
N -3.938 -1.058 0.457
H -1.296 2.345 2.878
H 1.032 2.272 2.055
C -1.028 1.664 2.083
C 1.486 -0.490 -1.073
SMILES: CSc1cc2cccc(C(N)=O)c2[nH]1